Calculated bond dissociation enthalpies of CC(C)CCCN (gas phase, 298.15 K, ±1.8 kJ/mol)

| bond | radicals formed | bond dissociation enthalpy (kJ/mol) |
| --- | --- | --- |
| C-H | [CH2]C(C)CCCN + [H] (hydrogen atom) | 426 |
| N-H | CC(C)CCC[NH] + [H] (hydrogen atom) | 415 |
| C-H | CC(C)[CH]CCN + [H] (hydrogen atom) | 414 |
| C-H | CC(C)C[CH]CN + [H] (hydrogen atom) | 413 |
| C-H | C[C](C)CCCN + [H] (hydrogen atom) | 405 |
| C-H | CC(C)CC[CH]N + [H] (hydrogen atom) | 385 |
| C-C | [CH2]C(C)C + [CH2]CN | 372 |
| C-C | [CH3] (methyl radical) + C[CH]CCCN | 368 |
| C-C | C[CH]C (isopropyl radical) + [CH2]CCN | 364 |
| C-N | [CH2]CCC(C)C + [NH2] (amino radical) | 357 |
| C-C | [CH2]CC(C)C + [CH2]N | 341 |